Computed conformers of CN(C)c1c[nH]c(O)n1 (gas phase, atoms numbered as in the SMILES, hydrogens last, machine-learned potential, ±0.4 kJ/mol):

conformer	shape	energy above the lowest (kJ/mol)
1	C1-N2-C4-C5 -9°; N6-C7-O8-H18 -179°	0.0
2	C1-N2-C4-C5 11°; N6-C7-O8-H18 37°	25.4